Isomers of C7H12N2O4 (computed, isolated molecules, 298.15 K, ±0.01 eV)

isomer: enthalpy above the lowest of these (eV)
COCCC(=O)O/N=C\NC(C)=O: 0.000
COCCC(=O)O/N=C/NC(C)=O: 0.239